**Calculated conformers (isolated molecules, atoms numbered as in the SMILES, hydrogens last, machine-learned potential, ±0.1 kcal/mol)**

**COC(=O)[C@@H]1CC[C@@H]1C(=O)N1CCNC1**

| conformer | shape | ΔE (kcal/mol) |
| --- | --- | --- |
| 1 | C1-O2-C3-O4 -1°; O2-C3-C5-C6 -35°; C7-C8-C9-O10 -27°; C8-C9-N11-C12 168° | 0.00 |
| 2 | C1-O2-C3-O4 -5°; O2-C3-C5-C6 6°; C7-C8-C9-O10 -11°; C8-C9-N11-C12 165° | 0.34 |
| 3 | C1-O2-C3-O4 6°; O2-C3-C5-C6 173°; C7-C8-C9-O10 -16°; C8-C9-N11-C12 17° | 1.35 |
| 4 | C1-O2-C3-O4 7°; O2-C3-C5-C6 -139°; C7-C8-C9-O10 -127°; C8-C9-N11-C12 7° | 2.32 |

**COC(=O)[C@@H]1CC[C@@H]1CS(C)(=O)=O**

| conformer | shape | ΔE (kcal/mol) |
| --- | --- | --- |
| 1 | C1-O2-C3-O4 3°; O2-C3-C5-C6 -111°; C7-C8-C9-S10 -174°; C8-C9-S10-C11 177° | 0.00 |
| 2 | C1-O2-C3-O4 7°; O2-C3-C5-C6 -137°; C7-C8-C9-S10 176°; C8-C9-S10-C11 145° | 0.24 |
| 3 | C1-O2-C3-O4 4°; O2-C3-C5-C6 -113°; C7-C8-C9-S10 -170°; C8-C9-S10-C11 -65° | 0.94 |
| 4 | C1-O2-C3-O4 0°; O2-C3-C5-C6 -163°; C7-C8-C9-S10 78°; C8-C9-S10-C11 -71° | 1.25 |
| 5 | C1-O2-C3-O4 -1°; O2-C3-C5-C6 -113°; C7-C8-C9-S10 78°; C8-C9-S10-C11 -177° | 1.85 |

**COC(=O)[C@@H]1CC[C@@H]1NS(=O)(=O)[C@@H]1C[C@@H]2NC[C@@H]2CN1**

| conformer | shape | ΔE (kcal/mol) |
| --- | --- | --- |
| 1 | C1-O2-C3-O4 0°; O2-C3-C5-C6 -105°; C7-C8-N9-S10 166°; C8-N9-S10-O11 147°; N9-S10-C13-C14 -177°; hydrogen bond N9-H···O4 2.16 Å | 0.00 |
| 2 | C1-O2-C3-O4 1°; O2-C3-C5-C6 -124°; C7-C8-N9-S10 162°; C8-N9-S10-O11 -1°; N9-S10-C13-C14 61° | 0.63 |
| 3 | C1-O2-C3-O4 5°; O2-C3-C5-C6 -134°; C7-C8-N9-S10 -179°; C8-N9-S10-O11 -25°; N9-S10-C13-C14 179°; hydrogen bond N9-H···O4 2.26 Å | 1.25 |
| 4 | C1-O2-C3-O4 3°; O2-C3-C5-C6 -154°; C7-C8-N9-S10 110°; C8-N9-S10-O11 33°; N9-S10-C13-C14 -174°; hydrogen bond N9-H···O4 2.30 Å | 1.46 |
| 5 | C1-O2-C3-O4 7°; O2-C3-C5-C6 -144°; C7-C8-N9-S10 172°; C8-N9-S10-O11 150°; N9-S10-C13-C14 173° | 2.61 |